Vibrations of O=Cc1cccnc1Br, C6H4BrNO (computed, gas phase, harmonic):

Vibrational wavenumbers, cm⁻¹: 95, 113, 175, 239, 274, 328, 444, 474, 498, 627, 721, 746, 817, 845, 983, 1005, 1029, 1071, 1080, 1129, 1212, 1270, 1290, 1404, 1445, 1479, 1602, 1624, 1745, 3019, 3188, 3201, 3220
Zero-point energy: 229.6 kJ/mol
Entropy at 298.15 K (vibrations below 60 cm^-1 counted as 60): 375.5 J/(mol K)
Rotational constants (GHz): 1.597, 0.966, 0.602